**Isomers (computed, gas phase, 298.15 K)**

C6H10BrCl (±0.4 kcal/mol):

| isomer | relative enthalpy (kcal/mol) |
| --- | --- |
| C=CCCC[C@@H](Cl)Br | 26.5 |
| C=CC[C@@H](Br)CCCl | 22.1 |
| C=C(C)[C@@H](Cl)CCBr | 19.4 |
| C=C(C)[C@@H](Br)CCCl | 19.3 |
| Cl[C@@H]1CCC[C@@H](Br)C1 | 0.0 |

C8H12O4 (±0.2 kcal/mol):

| isomer | relative enthalpy (kcal/mol) |
| --- | --- |
| CC(C)[C@@H]1C(=O)OC[C@@H]1C(=O)O | 2.0 |
| CC(C)[C@@H]1C(=O)OC[C@H]1C(=O)O | 0.0 |

C8H13N3S (±0.5 kcal/mol):

| isomer | relative enthalpy (kcal/mol) |
| --- | --- |
| C[C@@H](c1nnns1)C1CCCC1 | 30.5 |
| CCc1nnc(NC)cc1SC | 28.5 |
| CN[C@@H]1CNCCc2cnsc21 | 19.8 |
| CC(C)[C@@H]1SCCc2nn[nH]c21 | 19.7 |
| c1cn(CN2CCCSC2)cn1 | 17.1 |
| CS[C@@H]1Cc2[nH]cnc2[C@H]1CN | 12.7 |
| CN(C)c1cc(S)nc(CN)c1 | 12.0 |
| CNCc1ncnc(SC)c1C | 9.9 |
| CCc1cc(SC)nc(CN)n1 | 0.0 |

C9H17N3O3SSi (±0.7 kcal/mol):

| isomer | relative enthalpy (kcal/mol) |
| --- | --- |
| C[C@@H](c1noc2c1[C@@H]([Si](C)(C)C)N2)S(N)(=O)=O | 73.0 |
| CCS(=O)(=O)c1nncnc1[Si](C)(C)COC | 54.8 |
| C[Si](C)(C)CCOc1nncnc1S(C)(=O)=O | 38.7 |
| C[Si](C)(C)[C@@](O)(Cc1cncnc1)S(N)(=O)=O | 0.0 |